# Bonds broken and formed (computed, isolated molecules, 298.15 K, bond dissociation enthalpies in kJ/mol, from a machine-learned potential, ±2 kJ/mol)

CC#CCC(O)(C#N)SC + N (ammonia) → CSN + CC#CCC(O)C#N
Broken: S-C in CC#CCC(O)(C#N)SC 255.0, N-H in N (ammonia) 448.6
Formed: S-N in CSN 280.9, C-H in CC#CCC(O)C#N 365.0
ΔH = 703.6 - 645.9 = 57.7 kJ/mol

CC(=O)C(O)(C#N)C[N+](=O)[O-] + O (water) → CC(=O)C(O)(O)C[N+](=O)[O-] + C#N (hydrogen cyanide)
Broken: C-C in CC(=O)C(O)(C#N)C[N+](=O)[O-] 405.4, O-H in O (water) 496.4
Formed: C-O in CC(=O)C(O)(O)C[N+](=O)[O-] 361.1, C-H in C#N (hydrogen cyanide) 528.3
ΔH = 901.8 - 889.4 = 12.4 kJ/mol

CC(=O)CC(O)(C#N)CC#N + O (water) → N#CO + CC(=O)CC(C)(O)C#N
Broken: C-C in CC(=O)CC(O)(C#N)CC#N 504.7, O-H in O (water) 496.4
Formed: C-O in N#CO 491.9, C-H in CC(=O)CC(C)(O)C#N 436.6
ΔH = 1001.1 - 928.5 = 72.6 kJ/mol

CC(=O)NC(C)(O)C#N + Cl (hydrogen chloride) → CC(=O)NC(C)(O)Cl + C#N (hydrogen cyanide)
Broken: C-C in CC(=O)NC(C)(O)C#N 448.5, Cl-H in Cl (hydrogen chloride) 431.1
Formed: C-Cl in CC(=O)NC(C)(O)Cl 333.9, C-H in C#N (hydrogen cyanide) 528.3
ΔH = 879.6 - 862.2 = 17.4 kJ/mol